## Computed binding of pairs of molecules (isolated molecules, best geometry found, against the relaxed molecules far apart, machine-learned potential, ±0.004 eV)

pair: energy gained on contact (eV); closest contact
methanethiol (CS) with hydrazine (NN): 0.215; H···H 2.35 Å
COCCBBr with benzonitrile (N#Cc1ccccc1): 0.233; O···H 2.31 Å
C=C(C)C(C)=O with chlorobenzene (Clc1ccccc1): 0.215; H···H 2.61 Å